# Computed isomers (gas phase, 298.15 K)

## C10H21NO2S (±0.2 kcal/mol)

isomer: enthalpy above the lowest of these (kcal/mol)
CCCN[C@H]1CCSC[C@H](CCO)O1: 2.8
CCCN[C@H]1CCSC[C@@H](CCO)O1: 0.0

## C10H11FSi (±0.5 kcal/mol)

Fc1ccc([C@H]2[C@@H]3[C@@H]([SiH3])[C@H]23)cc1: 18.2
C#CCC[SiH2]c1ccc(F)cc1: 0.0

## C10H17FS2 (±0.2 kcal/mol)

C[C@H]([C@@H]1CCSC1)[C@]1(F)CCSC1: 0.2
C[C@H]([C@H]1CCSC1)[C@]1(F)CCSC1: 0.0
C[C@H]([C@@H]1CCSC1)[C@@]1(F)CCSC1: 0.1
C[C@H]([C@H]1CCSC1)[C@@]1(F)CCSC1: 0.2

## C14H18BN3O3 (±0.9 kcal/mol)

CNc1c(CCCc2ccccc2)cnnc1OB(O)O: 0.0
CCc1c(B(O)O)ncc2cncc(C(=O)CN(C)C)c12: 26.2

## C11H12O3 (±0.2 kcal/mol)

CO[C@H](C=O)/C=C\Oc1ccccc1: 0.0
CO[C@H](C=O)/C=C/Oc1ccccc1: 0.5

## C10H15F3OS (±0.2 kcal/mol)

C=C[C@H](S/C=C/OC(F)(F)F)C(C)(C)C: 0.6
C=C[C@H](S/C=C\OC(F)(F)F)C(C)(C)C: 0.0

## C4H7NO3 (±0.18 kcal/mol)

CC(=O)/C(CO)=N\O: 3.0
CC(=O)/C(CO)=N/O: 0.0

## C11H19NS (±0.2 kcal/mol)

C1C[C@H]2CC[C@H]3CC[C@H]3[C@H]2NCS1: 2.4
C1C[C@H]2CC[C@H]3CC[C@H]3[C@@H]2NCS1: 0.0
C1C[C@H]2CC[C@H]3CC[C@@H]3[C@@H]2NCS1: 5.5
C1C[C@H]2CC[C@H]3CC[C@@H]3[C@H]2NCS1: 6.7